# Acidities, calculated (isolated molecules, 298.15 K, ±0.02 eV)

## NS(=O)(=O)c1nc(Cl)n[nH]1

ion formed: atom; deprotonation enthalpy (eV)
NS(=O)(=O)c1nc(Cl)n[n-]1: N; 13.781
[NH-]S(=O)(=O)c1nc(Cl)n[nH]1: N; 14.095

## C=Cc1cc2cccc(CO)c2[nH]1

C=Cc1cc2cccc(CO)c2[n-]1: N; 14.738